Calculated positions (Å), molecules relaxed and distorted. Atoms in the order of the SMILES, hydrogens last

C=C(C)[C@@H](C)CO

992 meV higher:
C1: at (-1.986, 0.032, -0.755)
C2: at (-0.629, -0.289, -0.569)
C3: at (0.124, -0.735, -1.715)
C4: at (-0.031, -0.049, 0.780)
C5: at (0.883, -1.086, 1.259)
C6: at (0.755, 1.280, 0.826)
O7: at (-0.105, 2.430, 0.564)
H8: at (-2.555, -0.137, -1.763)
H9: at (-2.526, 0.278, 0.182)
H10: at (1.010, -0.090, -1.808)
H11: at (-0.444, -0.714, -2.584)
H12: at (0.551, -1.664, -1.413)
H13: at (-0.833, 0.122, 1.499)
H14: at (1.311, -0.909, 2.145)
H15: at (1.779, -1.159, 0.528)
H16: at (0.404, -2.124, 1.175)
H17: at (1.553, 1.290, 0.051)
H18: at (1.183, 1.459, 1.792)
H19: at (-0.662, 2.172, -0.172)

Relaxed:
C1: at (-1.987, -0.008, -0.696)
C2: at (-0.683, -0.251, -0.533)
C3: at (0.177, -0.718, -1.672)
C4: at (-0.015, -0.007, 0.800)
C5: at (0.918, -1.141, 1.213)
C6: at (0.754, 1.313, 0.760)
O7: at (-0.079, 2.424, 0.498)
H8: at (-2.470, -0.144, -1.654)
H9: at (-2.603, 0.316, 0.133)
H10: at (1.050, -0.076, -1.799)
H11: at (-0.384, -0.722, -2.604)
H12: at (0.548, -1.727, -1.490)
H13: at (-0.801, 0.104, 1.551)
H14: at (1.300, -0.971, 2.219)
H15: at (1.773, -1.216, 0.541)
H16: at (0.398, -2.098, 1.206)
H17: at (1.560, 1.247, 0.018)
H18: at (1.213, 1.496, 1.730)
H19: at (-0.669, 2.176, -0.221)

NCN1CCCO1

Relaxed:
N1: at (-1.336, -2.155, 1.126)
C2: at (-1.022, -0.756, 1.211)
N3: at (-0.502, -0.181, -0.025)
C4: at (-0.193, 1.244, 0.107)
C5: at (0.870, 1.464, -0.971)
C6: at (1.370, 0.032, -1.224)
O7: at (0.831, -0.744, -0.165)
H8: at (-1.975, -2.313, 0.358)
H9: at (-0.493, -2.673, 0.918)
H10: at (-0.296, -0.603, 2.017)
H11: at (-1.925, -0.191, 1.444)
H12: at (-1.100, 1.824, -0.052)
H13: at (0.211, 1.463, 1.103)
H14: at (1.661, 2.120, -0.616)
H15: at (0.446, 1.894, -1.875)
H16: at (2.450, -0.074, -1.174)
H17: at (1.004, -0.347, -2.181)

265 meV higher:
N1: at (-1.336, -2.155, 1.126)
C2: at (-1.095, -0.711, 1.230)
N3: at (-0.502, -0.181, -0.025)
C4: at (-0.193, 1.244, 0.107)
C5: at (0.870, 1.464, -0.971)
C6: at (1.370, 0.032, -1.224)
O7: at (0.831, -0.744, -0.165)
H8: at (-1.975, -2.313, 0.358)
H9: at (-0.493, -2.673, 0.918)
H10: at (-0.296, -0.603, 2.017)
H11: at (-1.925, -0.191, 1.444)
H12: at (-1.100, 1.824, -0.052)
H13: at (0.211, 1.463, 1.103)
H14: at (1.661, 2.120, -0.616)
H15: at (0.446, 1.894, -1.875)
H16: at (2.450, -0.074, -1.174)
H17: at (1.004, -0.347, -2.181)

O=C(O)[C@@H](Cc1ccccc1)OC(F)(F)F

1373 meV higher:
O1: at (1.759, 0.015, -3.270)
C2: at (0.799, -0.524, -2.745)
O3: at (0.003, -1.283, -3.440)
C4: at (0.601, -0.500, -1.321)
C5: at (-0.257, 0.871, -0.979)
C6: at (-0.368, 1.032, 0.439)
C7: at (0.545, 1.765, 1.156)
C8: at (0.401, 2.047, 2.511)
C9: at (-0.658, 1.433, 3.221)
C10: at (-1.640, 0.745, 2.541)
C11: at (-1.494, 0.545, 1.117)
O12: at (-0.257, -1.547, -0.846)
C13: at (0.379, -2.602, -0.428)
F14: at (-0.537, -3.626, -0.246)
F15: at (1.133, -2.446, 0.669)
F16: at (1.246, -3.133, -1.351)
H17: at (0.298, -1.263, -4.462)
H18: at (1.474, -0.540, -0.716)
H19: at (0.377, 1.588, -1.473)
H20: at (-1.105, 0.682, -1.524)
H21: at (1.427, 2.264, 0.700)
H22: at (1.167, 2.478, 3.052)
H23: at (-0.716, 1.588, 4.305)
H24: at (-2.447, 0.314, 3.025)
H25: at (-2.204, -0.016, 0.565)

Relaxed:
O1: at (1.830, 0.007, -3.264)
C2: at (0.890, -0.572, -2.788)
O3: at (0.008, -1.286, -3.496)
C4: at (0.550, -0.483, -1.312)
C5: at (-0.219, 0.808, -1.041)
C6: at (-0.390, 1.057, 0.432)
C7: at (0.571, 1.781, 1.135)
C8: at (0.442, 1.985, 2.504)
C9: at (-0.653, 1.463, 3.185)
C10: at (-1.615, 0.740, 2.490)
C11: at (-1.485, 0.538, 1.121)
O12: at (-0.274, -1.565, -0.878)
C13: at (0.387, -2.653, -0.455)
F14: at (-0.493, -3.599, -0.200)
F15: at (1.091, -2.419, 0.657)
F16: at (1.257, -3.107, -1.366)
H17: at (0.302, -1.246, -4.415)
H18: at (1.490, -0.476, -0.761)
H19: at (0.339, 1.623, -1.503)
H20: at (-1.187, 0.735, -1.538)
H21: at (1.422, 2.193, 0.606)
H22: at (1.192, 2.554, 3.037)
H23: at (-0.756, 1.622, 4.248)
H24: at (-2.469, 0.331, 3.014)
H25: at (-2.231, -0.029, 0.583)

CS[C@@](N)(O)CBr

Relaxed:
C1: at (1.475, -0.102, 1.769)
S2: at (-0.319, -0.137, 1.605)
C3: at (-0.521, 0.232, -0.167)
N4: at (-1.897, 0.607, -0.303)
O5: at (0.415, 1.233, -0.506)
C6: at (-0.257, -1.049, -0.940)
Br7: at (-0.390, -0.739, -2.874)
H8: at (1.675, -0.300, 2.820)
H9: at (1.950, -0.876, 1.173)
H10: at (1.863, 0.873, 1.497)
H11: at (-2.147, 0.692, -1.282)
H12: at (-2.053, 1.494, 0.155)
H13: at (0.445, 1.281, -1.469)
H14: at (-0.993, -1.805, -0.702)
H15: at (0.753, -1.405, -0.777)

538 meV higher:
C1: at (1.475, -0.102, 1.769)
S2: at (-0.319, -0.137, 1.605)
C3: at (-0.521, 0.232, -0.167)
N4: at (-1.897, 0.607, -0.303)
O5: at (0.415, 1.233, -0.506)
C6: at (-0.257, -1.049, -0.940)
Br7: at (-0.390, -0.739, -2.874)
H8: at (1.675, -0.300, 2.820)
H9: at (1.950, -0.876, 1.173)
H10: at (1.940, 1.068, 1.443)
H11: at (-2.147, 0.692, -1.282)
H12: at (-2.053, 1.494, 0.155)
H13: at (0.445, 1.281, -1.469)
H14: at (-0.993, -1.805, -0.702)
H15: at (0.753, -1.405, -0.777)

C[C@@H](Cl)C[S@](C)=O

5065 meV higher:
C1: at (1.230, 1.221, -1.492)
C2: at (-0.262, 0.914, -1.072)
Cl3: at (-1.450, 1.134, -2.583)
C4: at (-0.545, -0.360, -0.387)
S5: at (0.316, -0.295, 1.270)
C6: at (-0.508, -1.707, 2.028)
O7: at (0.020, 0.895, 1.924)
H8: at (1.811, 1.306, -0.805)
H9: at (1.374, 0.020, -2.107)
H10: at (1.386, 2.106, -2.217)
H11: at (-0.571, 1.876, -0.496)
H12: at (-0.239, -1.089, -0.929)
H13: at (-1.410, -0.362, -0.045)
H14: at (-0.001, -2.640, 1.351)
H15: at (0.197, -1.741, 2.941)
H16: at (-1.388, -1.316, 2.054)

Relaxed:
C1: at (1.206, 1.094, -1.566)
C2: at (-0.220, 1.011, -1.067)
Cl3: at (-1.345, 1.039, -2.469)
C4: at (-0.519, -0.245, -0.269)
S5: at (0.439, -0.230, 1.270)
C6: at (-0.372, -1.657, 1.993)
O7: at (-0.015, 0.963, 2.023)
H8: at (1.894, 1.113, -0.720)
H9: at (1.443, 0.234, -2.191)
H10: at (1.350, 2.000, -2.148)
H11: at (-0.476, 1.881, -0.469)
H12: at (-0.253, -1.142, -0.830)
H13: at (-1.572, -0.276, 0.011)
H14: at (-0.176, -2.534, 1.378)
H15: at (0.057, -1.793, 2.983)
H16: at (-1.439, -1.457, 2.069)

COCCC(=O)OC(=O)COC

Relaxed:
C1: at (2.065, -0.771, -3.432)
O2: at (1.818, 0.102, -2.356)
C3: at (0.441, 0.349, -2.193)
C4: at (0.271, 1.147, -0.925)
C5: at (0.529, 0.320, 0.300)
O6: at (0.468, -0.873, 0.380)
O7: at (0.873, 1.120, 1.360)
C8: at (0.666, 0.647, 2.640)
O9: at (1.456, 0.883, 3.498)
C10: at (-0.635, -0.090, 2.872)
O11: at (-1.614, 0.361, 1.975)
C12: at (-2.673, -0.567, 1.854)
H13: at (1.577, -1.737, -3.273)
H14: at (1.708, -0.347, -4.376)
H15: at (3.139, -0.918, -3.490)
H16: at (0.051, 0.912, -3.048)
H17: at (-0.107, -0.595, -2.121)
H18: at (0.931, 2.012, -0.919)
H19: at (-0.753, 1.516, -0.832)
H20: at (-0.433, -1.157, 2.735)
H21: at (-0.921, 0.086, 3.911)
H22: at (-3.155, -0.744, 2.817)
H23: at (-3.396, -0.139, 1.167)
H24: at (-2.305, -1.516, 1.456)

451 meV higher:
C1: at (2.065, -0.801, -3.428)
O2: at (1.806, 0.116, -2.331)
C3: at (0.437, 0.363, -2.204)
C4: at (0.245, 1.147, -0.923)
C5: at (0.529, 0.318, 0.293)
O6: at (0.461, -0.911, 0.377)
O7: at (0.880, 1.156, 1.347)
C8: at (0.681, 0.615, 2.678)
O9: at (1.449, 0.885, 3.503)
C10: at (-0.641, -0.104, 2.842)
O11: at (-1.608, 0.360, 2.006)
C12: at (-2.680, -0.533, 1.856)
H13: at (1.577, -1.730, -3.279)
H14: at (1.702, -0.353, -4.361)
H15: at (3.129, -0.932, -3.479)
H16: at (0.048, 0.887, -3.071)
H17: at (-0.076, -0.604, -2.120)
H18: at (0.915, 1.992, -0.909)
H19: at (-0.717, 1.500, -0.837)
H20: at (-0.432, -1.149, 2.748)
H21: at (-0.918, 0.087, 3.910)
H22: at (-3.140, -0.769, 2.796)
H23: at (-3.395, -0.155, 1.164)
H24: at (-2.277, -1.518, 1.439)